Computed conformers (isolated molecules, atoms numbered as in the SMILES, hydrogens last, ±0.1 kcal/mol)

C=C(C=O)/C=C\C1CCC1:

conformer,shape,relative energy (kcal/mol)
1,C1-C2-C3-O4 -176°; C1-C2-C5-C6 -38°; C5-C6-C7-C8 -148°,0.00
2,C1-C2-C3-O4 176°; C1-C2-C5-C6 33°; C5-C6-C7-C8 -102°,0.98
3,C1-C2-C3-O4 -176°; C1-C2-C5-C6 -33°; C5-C6-C7-C8 -150°,1.29

C=C(C=O)/C=C/C=O:

conformer,shape,relative energy (kcal/mol)
1,C1-C2-C3-O4 -180°; C1-C2-C5-C6 -180°; C5-C6-C7-O8 -180°,0.00
2,C1-C2-C3-O4 -179°; C1-C2-C5-C6 180°; C5-C6-C7-O8 1°,1.04
3,C1-C2-C3-O4 0°; C1-C2-C5-C6 -180°; C5-C6-C7-O8 180°,2.15
4,C1-C2-C3-O4 -176°; C1-C2-C5-C6 -25°; C5-C6-C7-O8 -3°,3.02

C=C(C=O)/C=C\C=O:

conformer,shape,relative energy (kcal/mol)
1,C1-C2-C3-O4 -175°; C1-C2-C5-C6 -43°; C5-C6-C7-O8 171°,0.00
2,C1-C2-C3-O4 178°; C1-C2-C5-C6 138°; C5-C6-C7-O8 178°,1.48
3,C1-C2-C3-O4 10°; C1-C2-C5-C6 -44°; C5-C6-C7-O8 171°,2.63
4,C1-C2-C3-O4 167°; C1-C2-C5-C6 137°; C5-C6-C7-O8 -20°,2.69
5,C1-C2-C3-O4 14°; C1-C2-C5-C6 -146°; C5-C6-C7-O8 3°,3.47

C=C(C=O)/C=C/CC#N:

conformer,shape,relative energy (kcal/mol)
1,C1-C2-C3-O4 -178°; C1-C2-C5-C6 -177°; C5-C6-C7-C8 -120°,0.00
2,C1-C2-C3-O4 177°; C1-C2-C5-C6 30°; C5-C6-C7-C8 124°,0.64
3,C1-C2-C3-O4 -177°; C1-C2-C5-C6 -33°; C5-C6-C7-C8 -3°,0.80
4,C1-C2-C3-O4 -12°; C1-C2-C5-C6 168°; C5-C6-C7-C8 -1°,2.10
5,C1-C2-C3-O4 -6°; C1-C2-C5-C6 33°; C5-C6-C7-C8 1°,2.91

C=C(C=O)/C=C\CC#N:

conformer,shape,relative energy (kcal/mol)
1,C1-C2-C3-O4 -176°; C1-C2-C5-C6 -41°; C5-C6-C7-C8 97°,0.00
2,C1-C2-C3-O4 167°; C1-C2-C5-C6 143°; C5-C6-C7-C8 -42°,0.77
3,C1-C2-C3-O4 175°; C1-C2-C5-C6 139°; C5-C6-C7-C8 -138°,0.93
4,C1-C2-C3-O4 -175°; C1-C2-C5-C6 -33°; C5-C6-C7-C8 -46°,2.10
5,C1-C2-C3-O4 -175°; C1-C2-C5-C6 -142°; C5-C6-C7-C8 -124°,2.21

C=C(C=O)/C=C/CCl:

conformer,shape,relative energy (kcal/mol)
1,C1-C2-C3-O4 -180°; C1-C2-C5-C6 -180°; C5-C6-C7-Cl8 0°,0.00
2,C1-C2-C3-O4 177°; C1-C2-C5-C6 28°; C5-C6-C7-Cl8 119°,0.68
3,C1-C2-C3-O4 176°; C1-C2-C5-C6 24°; C5-C6-C7-Cl8 -119°,0.87
4,C1-C2-C3-O4 -177°; C1-C2-C5-C6 -30°; C5-C6-C7-Cl8 -1°,1.88
5,C1-C2-C3-O4 7°; C1-C2-C5-C6 -32°; C5-C6-C7-Cl8 -117°,3.66